# Bonds broken and formed, computed (gas phase, 298.15 K, bond dissociation enthalpies in kJ/mol, from a machine-learned potential, ±2 kJ/mol)

CCCC(=O)CSC + N -> CN + CCC(=O)CSC; broken C-C in CCCC(=O)CSC 376.0, N-H in N 448.6; formed C-N in CN 352.4, C-H in CCC(=O)CSC 425.4; ΔH 824.6 - 777.8 = 46.8 kJ/mol

CC(CN)CO + BrBr -> CC(Br)CO + NCBr; broken C-C in CC(CN)CO 351.8, Br-Br in BrBr 192.5; formed C-Br in CC(Br)CO 304.9, C-Br in NCBr 285.1; ΔH 544.3 - 590.0 = -45.7 kJ/mol

NC(=O)CC1CCC1 + Cl -> NC(=O)C(Cl)C1CCC1 + [H][H]; broken C-H in NC(=O)CC1CCC1 390.9, Cl-H in Cl 431.1; formed C-Cl in NC(=O)C(Cl)C1CCC1 328.8, H-H in [H][H] 435.4; ΔH 822.0 - 764.2 = 57.8 kJ/mol

NCC1CCCS1 + N -> NN + CC1CCCS1; broken N-C in NCC1CCCS1 358.6, N-H in N 448.6; formed N-N in NN 273.5, C-H in CC1CCCS1 421.2; ΔH 807.2 - 694.7 = 112.5 kJ/mol

CC(=O)CC=CC#N + O -> CO + N#CC=CCC=O; broken C-C in CC(=O)CC=CC#N 359.1, O-H in O 496.4; formed C-O in CO 384.1, C-H in N#CC=CCC=O 376.4; ΔH 855.5 - 760.5 = 95.0 kJ/mol

CC(CN)CCO + S -> NS + CC(C)CCO; broken N-C in CC(CN)CCO 370.8, S-H in S 380.5; formed N-S in NS 278.6, C-H in CC(C)CCO 423.7; ΔH 751.3 - 702.3 = 49.0 kJ/mol